A distorted molecule: computed positions (Å) and forces (eV/Å, ±0.009); atoms in the order of the SMILES, hydrogens last

O=C(CS)Cc1ccccc1

Energy above the relaxed shape: 0.17 eV

Positions:
O1 -0.08 0.88 -2.80
C2 -0.29 0.02 -1.98
C3 -1.69 -0.50 -1.74
S4 -1.90 -2.08 -2.60
C5 0.82 -0.58 -1.13
C6 0.73 -0.04 0.28
C7 0.90 1.33 0.50
C8 0.80 1.86 1.78
C9 0.51 1.02 2.86
C10 0.34 -0.34 2.64
C11 0.44 -0.86 1.36
H12 -1.85 -0.73 -0.68
H13 -2.42 0.22 -2.08
H14 -1.70 -1.59 -3.83
H15 0.71 -1.67 -1.11
H16 1.77 -0.33 -1.59
H17 1.14 2.05 -0.42
H18 0.94 2.92 1.94
H19 0.44 1.43 3.85
H20 0.12 -1.00 3.47
H21 0.30 -1.93 1.19

Forces:
O1 0.00 0.00 -0.01
C2 -0.03 -0.01 0.01
C3 0.01 0.03 -0.02
S4 -0.01 -0.01 0.00
C5 0.00 -0.03 0.01
C6 0.03 0.06 -0.15
C7 0.53 1.57 -1.93
C8 0.02 0.09 -0.09
C9 0.00 -0.03 -0.02
C10 -0.01 0.01 0.03
C11 -0.01 -0.01 0.01
H12 0.00 0.00 0.01
H13 0.01 -0.01 0.01
H14 0.01 0.00 0.00
H15 0.01 0.01 0.00
H16 0.01 0.00 0.00
H17 -0.56 -1.68 2.13
H18 0.00 -0.01 0.01
H19 0.00 0.00 0.00
H20 0.00 0.00 0.00
H21 0.00 0.01 0.00